# Calculated acidities (isolated molecules, 298.15 K, ±2 kJ/mol)

## CC(C)c1cccc(OCCN)c1

| ion formed | atom | deprotonation enthalpy (kJ/mol) |
| --- | --- | --- |
| CC(C)c1cccc(OCC[NH-])c1 | N | 1633.4 |

## CC(C)CNS(=O)(=O)CCc1ccccc1

| ion formed | atom | deprotonation enthalpy (kJ/mol) |
| --- | --- | --- |
| CC(C)C[N-]S(=O)(=O)CCc1ccccc1 | N | 1447.1 |
| CC(C)CNS(=O)(=O)[CH-]Cc1ccccc1 | C | 1531.5 |